## Conformers (calculated, gas phase, atoms numbered as in the SMILES, hydrogens last, machine-learned potential, ±0.004 eV)

### CC/C=C\c1cccc(Oc2ccccc2)c1

| conformer | shape | ΔE (eV) |
| --- | --- | --- |
| 1 | C1-C2-C3-C4 -108°; C3-C4-C5-C6 -143°; C8-C9-O10-C11 156°; C9-O10-C11-C12 -56° | 0.000 |
| 2 | C1-C2-C3-C4 -140°; C3-C4-C5-C6 146°; C8-C9-O10-C11 -148°; C9-O10-C11-C12 -138° | 0.019 |
| 3 | C1-C2-C3-C4 138°; C3-C4-C5-C6 -143°; C8-C9-O10-C11 35°; C9-O10-C11-C12 -137° | 0.052 |
| 4 | C1-C2-C3-C4 -110°; C3-C4-C5-C6 41°; C8-C9-O10-C11 129°; C9-O10-C11-C12 156° | 0.055 |
| 5 | C1-C2-C3-C4 -111°; C3-C4-C5-C6 41°; C8-C9-O10-C11 26°; C9-O10-C11-C12 -128° | 0.057 |

### CC/C=C/c1cccc(S(C)(=O)=O)c1

| conformer | shape | ΔE (eV) |
| --- | --- | --- |
| 1 | C1-C2-C3-C4 -119°; C3-C4-C5-C6 172°; C8-C9-S10-C11 89° | 0.000 |
| 2 | C1-C2-C3-C4 -118°; C3-C4-C5-C6 -178°; C8-C9-S10-C11 -88° | 0.000 |
| 3 | C1-C2-C3-C4 -119°; C3-C4-C5-C6 14°; C8-C9-S10-C11 -90° | 0.007 |
| 4 | C1-C2-C3-C4 -118°; C3-C4-C5-C6 -14°; C8-C9-S10-C11 89° | 0.007 |
| 5 | C1-C2-C3-C4 0°; C3-C4-C5-C6 173°; C8-C9-S10-C11 -87° | 0.008 |

### CC/C=C\c1cccc(S(C)(=O)=O)c1

| conformer | shape | ΔE (eV) |
| --- | --- | --- |
| 1 | C1-C2-C3-C4 110°; C3-C4-C5-C6 141°; C8-C9-S10-C11 86° | 0.000 |
| 2 | C1-C2-C3-C4 139°; C3-C4-C5-C6 -144°; C8-C9-S10-C11 -86° | 0.006 |
| 3 | C1-C2-C3-C4 -109°; C3-C4-C5-C6 -143°; C8-C9-S10-C11 91° | 0.010 |
| 4 | C1-C2-C3-C4 139°; C3-C4-C5-C6 -144°; C8-C9-S10-C11 93° | 0.017 |
| 5 | C1-C2-C3-C4 -110°; C3-C4-C5-C6 41°; C8-C9-S10-C11 90° | 0.025 |

### CCc1cccc(/C=C\C(C)(C)C)c1

| conformer | shape | ΔE (eV) |
| --- | --- | --- |
| 1 | C1-C2-C3-C4 -91°; C6-C7-C8-C9 -112°; C8-C9-C10-C11 -99° | 0.000 |
| 2 | C1-C2-C3-C4 -91°; C6-C7-C8-C9 84°; C8-C9-C10-C11 -106° | 0.002 |
| 3 | C1-C2-C3-C4 -80°; C6-C7-C8-C9 -75°; C8-C9-C10-C11 -145° | 0.004 |
| 4 | C1-C2-C3-C4 -93°; C6-C7-C8-C9 -81°; C8-C9-C10-C11 -141° | 0.006 |
| 5 | C1-C2-C3-C4 77°; C6-C7-C8-C9 103°; C8-C9-C10-C11 -141° | 0.006 |

### CCc1cccc(/C=C/C2CCC2)c1

| conformer | shape | ΔE (eV) |
| --- | --- | --- |
| 1 | C1-C2-C3-C4 89°; C6-C7-C8-C9 -5°; C8-C9-C10-C11 128° | 0.000 |
| 2 | C1-C2-C3-C4 -75°; C6-C7-C8-C9 -168°; C8-C9-C10-C11 129° | 0.002 |
| 3 | C1-C2-C3-C4 -81°; C6-C7-C8-C9 -166°; C8-C9-C10-C11 -130° | 0.046 |
| 4 | C1-C2-C3-C4 -96°; C6-C7-C8-C9 162°; C8-C9-C10-C11 129° | 0.048 |

### CCc1cccc(/C=C/CC#N)c1

| conformer | shape | ΔE (eV) |
| --- | --- | --- |
| 1 | C1-C2-C3-C4 -87°; C6-C7-C8-C9 3°; C8-C9-C10-C11 0° | 0.000 |
| 2 | C1-C2-C3-C4 -82°; C6-C7-C8-C9 -167°; C8-C9-C10-C11 -1° | 0.003 |
| 3 | C1-C2-C3-C4 87°; C6-C7-C8-C9 -169°; C8-C9-C10-C11 0° | 0.003 |
| 4 | C1-C2-C3-C4 -88°; C6-C7-C8-C9 -13°; C8-C9-C10-C11 -123° | 0.032 |